# Conformers of CN(C)CC(=O)O/N=C\C=O, calculated (isolated molecules, atoms numbered as in the SMILES, hydrogens last, ±0.1 kcal/mol)

conformer,shape,energy above the lowest (kcal/mol)
1,C1-N2-C4-C5 66°; N2-C4-C5-O6 0°; C4-C5-O7-N8 0°; C5-O7-N8-C9 180°; N8-C9-C10-O11 179°,0.00
2,C1-N2-C4-C5 66°; N2-C4-C5-O6 -5°; C4-C5-O7-N8 178°; C5-O7-N8-C9 178°; N8-C9-C10-O11 -179°,0.22
3,C1-N2-C4-C5 -166°; N2-C4-C5-O6 -2°; C4-C5-O7-N8 -3°; C5-O7-N8-C9 179°; N8-C9-C10-O11 -179°,0.70
4,C1-N2-C4-C5 172°; N2-C4-C5-O6 140°; C4-C5-O7-N8 -178°; C5-O7-N8-C9 -178°; N8-C9-C10-O11 -180°,0.70
5,C1-N2-C4-C5 -66°; N2-C4-C5-O6 72°; C4-C5-O7-N8 178°; C5-O7-N8-C9 -178°; N8-C9-C10-O11 -179°,1.09